# Conformers of O=[N+]([O-])[C@@H]1CCCC[C@H](CCO)C1 (computed, isolated molecules, atoms numbered as in the SMILES, hydrogens last, ±0.4 kJ/mol)

conformer: shape, energy above the lowest (kJ/mol)
- 1: O1-N2-C4-C5 72°; C8-C9-C10-C11 165°; C9-C10-C11-O12 -59°; C10-C11-O12-H28 -180°, 0.0
- 2: O1-N2-C4-C5 -108°; C8-C9-C10-C11 56°; C9-C10-C11-O12 56°; C10-C11-O12-H28 66°, 1.7
- 3: O1-N2-C4-C5 -103°; C8-C9-C10-C11 56°; C9-C10-C11-O12 55°; C10-C11-O12-H28 176°, 2.1
- 4: O1-N2-C4-C5 74°; C8-C9-C10-C11 149°; C9-C10-C11-O12 58°; C10-C11-O12-H28 -180°, 3.9
- 5: O1-N2-C4-C5 61°; C8-C9-C10-C11 175°; C9-C10-C11-O12 -53°; C10-C11-O12-H28 -66°, 5.0